Distorted molecules, computed positions (Å) and forces (eV/Å, ±0.009). Atoms in the order of the SMILES, hydrogens last

## C=C(C)CC(=O)OCCl

Energy above the relaxed shape: 0.98 eV

atom x y z Fx Fy Fz
C1 -1.32 0.22 -2.35 -0.96 0.32 1.38
C2 -0.50 -0.34 -1.49 2.30 -1.23 -2.13
C3 0.78 -1.00 -2.02 1.06 4.64 2.71
C4 -0.79 -0.45 -0.09 -0.84 0.03 3.41
C5 0.10 0.41 0.89 -4.92 -4.06 -0.21
O6 0.96 1.08 0.57 4.77 3.64 -1.80
O7 -0.32 0.27 2.17 1.13 0.66 0.70
C8 0.58 0.99 3.07 -2.97 -1.74 1.41
Cl9 1.94 -0.01 3.55 0.09 0.13 -0.14
H10 -2.22 0.62 -1.92 -0.55 0.41 -0.29
H11 -1.15 0.26 -3.37 0.24 0.09 -1.47
H12 1.00 -0.74 -3.01 -0.12 -0.15 -1.65
H13 1.68 -0.51 -1.46 -1.35 -0.37 -0.66
H14 0.94 -1.95 -1.74 -0.15 -3.45 0.36
H15 -0.66 -1.50 0.27 -0.17 0.54 -0.20
H16 -1.85 -0.16 0.15 0.87 -0.36 -0.26
H17 -0.11 1.11 3.94 0.94 -0.03 -0.36
H18 0.87 1.93 2.71 0.63 0.92 -0.79

Bond to hydrogen, length, relaxed length, force on H away from its neighbour:
C1–H10 1.07 1.08 0.50
C1–H11 1.03 1.08 1.49
C3–H12 1.05 1.09 1.50
C3–H13 1.17 1.08 -1.51
C3–H14 1.00 1.10 3.34
C4–H15 1.12 1.09 -0.59
C4–H16 1.12 1.09 -0.97
C8–H17 1.12 1.08 -0.86
C8–H18 1.05 1.08 1.27

## O=C(/C=C(/O)c1ccccc1)Cc1ccccc1

Energy above the relaxed shape: 0.62 eV

atom x y z Fx Fy Fz
O1 1.03 -1.14 -1.20 -0.67 -0.18 0.08
C2 -0.17 -1.22 -0.94 0.56 0.39 -0.01
C3 -0.74 -1.34 0.40 0.76 -0.16 0.82
C4 0.01 -1.30 1.55 -0.70 0.30 -0.74
O5 -0.65 -1.56 2.70 -0.95 -0.44 -0.81
C6 1.43 -0.95 1.71 -0.95 -2.19 1.21
C7 2.23 -1.80 2.49 -1.45 -0.50 -0.70
C8 3.55 -1.51 2.68 1.43 -1.40 1.87
C9 4.10 -0.34 2.25 -2.38 2.03 -2.98
C10 3.26 0.52 1.41 1.84 -1.00 1.97
C11 1.94 0.20 1.21 0.52 2.03 -1.36
C12 -1.21 -1.09 -2.03 0.53 0.73 -1.01
C13 -1.80 0.30 -2.01 0.28 0.39 -0.04
C14 -3.11 0.54 -1.68 -0.79 0.64 0.58
C15 -3.63 1.88 -1.57 0.80 -2.28 -0.42
C16 -2.82 2.92 -1.86 0.19 1.67 -0.33
C17 -1.48 2.66 -2.26 -0.18 3.65 0.29
C18 -0.97 1.43 -2.30 -0.09 -2.91 0.05
H19 -1.81 -1.50 0.50 0.15 0.01 0.04
H20 -0.12 -1.34 3.44 0.87 0.32 0.97
H21 1.80 -2.76 2.85 0.28 0.70 -0.19
H22 4.15 -2.22 3.28 -0.40 0.58 -0.52
H23 5.12 -0.09 2.32 1.13 0.12 0.45
H24 3.71 1.44 1.02 -0.19 -0.13 -0.05
H25 1.32 0.87 0.59 0.20 -0.40 0.30
H26 -1.98 -1.82 -1.92 -0.49 -0.45 0.12
H27 -0.70 -1.25 -3.00 -0.18 -0.06 0.37
H28 -3.78 -0.30 -1.45 0.23 0.27 -0.12
H29 -4.65 2.00 -1.29 -0.77 0.25 0.23
H30 -3.23 3.97 -1.83 0.72 -1.27 -0.03
H31 -0.82 3.54 -2.45 -0.66 -0.89 0.02
H32 0.05 1.22 -2.57 0.36 0.19 -0.05

Bond to hydrogen, length, relaxed length, force on H away from its neighbour:
C3–H19 1.09 1.08 -0.15
O5–H20 0.94 0.96 1.33
C7–H21 1.11 1.08 -0.77
C8–H22 1.11 1.08 -0.87
C9–H23 1.05 1.08 1.15
C10–H24 1.10 1.08 -0.17
C11–H25 1.10 1.08 -0.52
C12–H26 1.07 1.10 0.67
C12–H27 1.11 1.08 -0.40
C14–H28 1.10 1.08 -0.37
C15–H29 1.06 1.08 0.83
C16–H30 1.13 1.08 -1.45
C17–H31 1.12 1.08 -1.10
C18–H32 1.08 1.08 0.32